## Vibrations, calculated (isolated molecules, harmonic)

### C/N=C/C=C/C(F)(F)F, C5H6F3N

Vibrational wavenumbers, cm⁻¹: 54, 96, 106, 148, 224, 248, 305, 329, 433, 438, 530, 582, 608, 691, 848, 878, 969, 1007, 1033, 1125, 1139, 1159, 1179, 1217, 1287, 1313, 1338, 1392, 1443, 1488, 1507, 1688, 1725, 3001, 3016, 3097, 3118, 3194, 3207
Zero-point energy: 282.1 kJ/mol
Entropy at 298.15 K (vibrations below 60 cm^-1 counted as 60): 398.2 J/(mol K)
Rotational constants (GHz): 4.928, 0.585, 0.577

### C/N=C/C=C\C(F)(F)F, C5H6F3N

Vibrational wavenumbers, cm⁻¹: 32, 100, 111, 170, 212, 238, 328, 333, 482, 498, 525, 590, 597, 737, 758, 844, 964, 1005, 1038, 1082, 1138, 1155, 1177, 1222, 1235, 1296, 1381, 1441, 1447, 1488, 1507, 1669, 1708, 3005, 3066, 3099, 3119, 3194, 3222
Zero-point energy: 282.4 kJ/mol
Entropy at 298.15 K (vibrations below 60 cm^-1 counted as 60): 394.4 J/(mol K)
Rotational constants (GHz): 3.772, 0.795, 0.744

### C/N=C\C=C/C(F)(F)F, C5H6F3N

Vibrational wavenumbers, cm⁻¹: 28, 60, 61, 123, 229, 234, 305, 384, 487, 498, 549, 606, 632, 741, 755, 840, 931, 972, 1001, 1082, 1110, 1158, 1186, 1202, 1243, 1302, 1404, 1430, 1456, 1499, 1524, 1658, 1695, 3022, 3091, 3141, 3154, 3198, 3218
Zero-point energy: 282.4 kJ/mol
Entropy at 298.15 K (vibrations below 60 cm^-1 counted as 60): 404.3 J/(mol K)
Rotational constants (GHz): 4.193, 0.782, 0.748

### C/N=C\C=C\C(F)(F)F, C5H6F3N

Vibrational wavenumbers, cm⁻¹: 16, 35, 109, 118, 138, 258, 321, 368, 416, 490, 543, 590, 664, 686, 839, 879, 941, 972, 1000, 1112, 1120, 1157, 1184, 1195, 1295, 1321, 1339, 1415, 1432, 1497, 1523, 1674, 1714, 3025, 3094, 3109, 3144, 3192, 3212
Zero-point energy: 281.9 kJ/mol
Entropy at 298.15 K (vibrations below 60 cm^-1 counted as 60): 405.1 J/(mol K)
Rotational constants (GHz): 3.956, 0.687, 0.655

### C/N=C/C=C/C(N)=O, C5H8N2O

Vibrational wavenumbers, cm⁻¹: 62, 97, 104, 139, 167, 238, 257, 334, 351, 470, 557, 565, 656, 723, 864, 914, 970, 1012, 1035, 1086, 1134, 1137, 1199, 1233, 1307, 1365, 1405, 1442, 1487, 1506, 1628, 1676, 1703, 1765, 2996, 3005, 3094, 3116, 3157, 3199, 3614, 3754
Zero-point energy: 338.1 kJ/mol
Entropy at 298.15 K (vibrations below 60 cm^-1 counted as 60): 395.9 J/(mol K)
Rotational constants (GHz): 8.817, 0.721, 0.669

### C/N=C/C=C\C(N)=O, C5H8N2O

Vibrational wavenumbers, cm⁻¹: 32, 101, 129, 135, 196, 209, 264, 358, 397, 491, 549, 574, 709, 740, 830, 860, 989, 1014, 1036, 1076, 1117, 1140, 1178, 1255, 1315, 1349, 1440, 1464, 1489, 1505, 1627, 1657, 1693, 1753, 3005, 3095, 3112, 3120, 3160, 3183, 3614, 3756
Zero-point energy: 339.2 kJ/mol
Entropy at 298.15 K (vibrations below 60 cm^-1 counted as 60): 392.1 J/(mol K)
Rotational constants (GHz): 6.078, 0.926, 0.808